**Calculated proton affinities (isolated molecules, 298.15 K, ±2 kJ/mol)**

CP(C)(=O)C1CC(Br)CO1:

ion formed: atom; proton affinity (kJ/mol)
CP(C)(=[OH+])C1CC(Br)CO1: O; 923.0

N#CCCCCF:

[NH+]#CCCCCF: N; 810.4